Reaction thermochemistry (computed, isolated molecules, 298.15 K, ±0.8 kcal/mol):

reaction: reaction enthalpy (kcal/mol) | Gibbs energy of reaction (kcal/mol)
- CS(=O)(=O)C=C=CCC1CCC1 + 1,3-butadiene, C=CC=C → CS(=O)(=O)C=C1CC=CCC1CC1CCC1: -50.9 | -35.3